**Calculated reaction enthalpies from bond strengths (gas phase, 298.15 K, bond dissociation enthalpies in kJ/mol, machine-learned potential, ±3 kJ/mol)**

O=[N+]([O-])CCc1cccc(C(F)(F)F)c1 + OO → O=[N+]([O-])CC(O)c1cccc(C(F)(F)F)c1 + O
Broken: C-H in O=[N+]([O-])CCc1cccc(C(F)(F)F)c1 375.7, O-O in OO 209.5
Formed: C-O in O=[N+]([O-])CC(O)c1cccc(C(F)(F)F)c1 353.2, H-O in O 496.4
ΔH = 585.2 - 849.6 = -264.4 kJ/mol

O=[N+]([O-])CCc1cccc(CO)c1 + O → O=[N+]([O-])CCc1cccc(O)c1 + CO
Broken: C-C in O=[N+]([O-])CCc1cccc(CO)c1 416.1, O-H in O 496.4
Formed: C-O in O=[N+]([O-])CCc1cccc(O)c1 468.3, C-H in CO 401.6
ΔH = 912.5 - 869.9 = 42.6 kJ/mol